## Conformers, calculated (gas phase, atoms numbered as in the SMILES, hydrogens last, ±0.004 eV)

### COC(=O)c1cccc(/C=C\CNC(C)=O)c1

| conformer | shape | ΔE (eV) |
| --- | --- | --- |
| 1 | C1-O2-C3-O4 0°; O2-C3-C5-C6 180°; C8-C9-C10-C11 143°; C10-C11-C12-N13 -137°; C11-C12-N13-C14 -84° | 0.000 |
| 2 | C1-O2-C3-O4 0°; O2-C3-C5-C6 178°; C8-C9-C10-C11 42°; C10-C11-C12-N13 133°; C11-C12-N13-C14 83° | 0.008 |
| 3 | C1-O2-C3-O4 0°; O2-C3-C5-C6 -180°; C8-C9-C10-C11 39°; C10-C11-C12-N13 138°; C11-C12-N13-C14 121° | 0.014 |
| 4 | C1-O2-C3-O4 0°; O2-C3-C5-C6 1°; C8-C9-C10-C11 -49°; C10-C11-C12-N13 116°; C11-C12-N13-C14 81° | 0.049 |
| 5 | C1-O2-C3-O4 0°; O2-C3-C5-C6 -3°; C8-C9-C10-C11 -84°; C10-C11-C12-N13 -120°; C11-C12-N13-C14 -88° | 0.065 |

### C=CC/N=C/C=C/c1ccc(Cl)cc1

| conformer | shape | ΔE (eV) |
| --- | --- | --- |
| 1 | C1-C2-C3-N4 -4°; C2-C3-N4-C5 120°; N4-C5-C6-C7 -180°; C6-C7-C8-C9 -178° | 0.000 |
| 2 | C1-C2-C3-N4 -127°; C2-C3-N4-C5 122°; N4-C5-C6-C7 -179°; C6-C7-C8-C9 5° | 0.000 |
| 3 | C1-C2-C3-N4 5°; C2-C3-N4-C5 -118°; N4-C5-C6-C7 1°; C6-C7-C8-C9 -177° | 0.107 |